Bond strengths (computed, gas phase, 298.15 K, ±0.02 eV)

Cc1ccc2cc(S(C)(=O)=O)oc2c1

bond: radicals formed, bond dissociation enthalpy (eV)
C-H: Cc1ccc2[c]c(S(C)(=O)=O)oc2c1 + [H], 5.280
C-H: Cc1[c]c2oc(S(C)(=O)=O)cc2cc1 + [H], 5.007
C-H: Cc1c[c]c2cc(S(C)(=O)=O)oc2c1 + [H], 4.934
C-H: Cc1[c]cc2cc(S(C)(=O)=O)oc2c1 + [H], 4.915
C-H: [CH2]S(=O)(=O)c1cc2ccc(C)cc2o1 + [H], 4.516
C-C: [CH3] + CS(=O)(=O)c1cc2cc[c]cc2o1, 4.507
C-H: [CH2]c1ccc2cc(S(C)(=O)=O)oc2c1 + [H], 3.859
C-S: Cc1ccc2c[c]oc2c1 + C[S](=O)=O, 3.727
C-S: Cc1ccc2cc([S](=O)=O)oc2c1 + [CH3], 3.180

Cc1ccc2ccoc2c1

C-H: Cc1ccc2[c]coc2c1 + [H], 5.203
C-H: Cc1ccc2c[c]oc2c1 + [H], 5.177
C-H: Cc1[c]c2occc2cc1 + [H], 4.983
C-H: Cc1c[c]c2ccoc2c1 + [H], 4.910
C-H: Cc1[c]cc2ccoc2c1 + [H], 4.903
C-C: [CH3] + [c]1ccc2ccoc2c1, 4.480
C-H: [CH2]c1ccc2ccoc2c1 + [H], 3.847

Clc1cc2ccc(Br)cc2o1

C-H: Clc1[c]c2ccc(Br)cc2o1 + [H], 5.273
C-H: Clc1cc2ccc(Br)[c]c2o1 + [H], 5.056
C-H: Clc1cc2c[c]c(Br)cc2o1 + [H], 4.966
C-H: Clc1cc2[c]cc(Br)cc2o1 + [H], 4.937
C-Cl: [Cl] + Brc1ccc2c[c]oc2c1, 4.392
C-Br: Clc1cc2cc[c]cc2o1 + [Br], 3.551

Clc1cc2ccc(C3CC3)cc2o1

C-H: Clc1[c]c2ccc(C3CC3)cc2o1 + [H], 5.259
C-H: Clc1cc2ccc(C3CC3)[c]c2o1 + [H], 4.982
C-H: Clc1cc2[c]cc(C3CC3)cc2o1 + [H], 4.922
C-C: Clc1cc2cc[c]cc2o1 + [CH]1CC1, 4.896
C-H: Clc1cc2c[c]c(C3CC3)cc2o1 + [H], 4.885
C-H: Clc1cc2ccc(C3[CH]C3)cc2o1 + [H], 4.691
C-Cl: [Cl] + [c]1cc2ccc(C3CC3)cc2o1, 4.393
C-H: Clc1cc2ccc([C]3CC3)cc2o1 + [H], 4.195

Clc1cc2ccc(Cc3ccccc3)cc2o1

C-H: Clc1[c]c2ccc(Cc3ccccc3)cc2o1 + [H], 5.259
C-H: Clc1cc2ccc(Cc3ccccc3)[c]c2o1 + [H], 4.997
C-H: Clc1cc2[c]cc(Cc3ccccc3)cc2o1 + [H], 4.923
C-H: Clc1cc2c[c]c(Cc3ccccc3)cc2o1 + [H], 4.916
C-H: Clc1cc2ccc(Cc3cc[c]cc3)cc2o1 + [H], 4.896
C-H: Clc1cc2ccc(Cc3[c]cccc3)cc2o1 + [H], 4.882
C-H: Clc1cc2ccc(Cc3c[c]ccc3)cc2o1 + [H], 4.879
C-Cl: [Cl] + [c]1cc2ccc(Cc3ccccc3)cc2o1, 4.392
C-C: Clc1cc2cc[c]cc2o1 + [CH2]c1ccccc1, 3.952
C-C: [CH2]c1ccc2cc(Cl)oc2c1 + [c]1ccccc1, 3.895
C-H: Clc1cc2ccc([CH]c3ccccc3)cc2o1 + [H], 3.572

Clc1ccc2cc(-c3ccccc3)oc2c1

C-C: Clc1ccc2c[c]oc2c1 + [c]1ccccc1, 5.559
C-H: Clc1ccc2[c]c(-c3ccccc3)oc2c1 + [H], 5.202
C-H: Clc1[c]c2oc(-c3ccccc3)cc2cc1 + [H], 5.063
C-H: Clc1[c]cc2cc(-c3ccccc3)oc2c1 + [H], 4.980
C-H: Clc1c[c]c2cc(-c3ccccc3)oc2c1 + [H], 4.930
C-H: Clc1ccc2cc(-c3cc[c]cc3)oc2c1 + [H], 4.905
C-H: Clc1ccc2cc(-c3c[c]ccc3)oc2c1 + [H], 4.893
C-H: Clc1ccc2cc(-c3[c]cccc3)oc2c1 + [H], 4.890
C-Cl: [Cl] + [c]1ccc2cc(-c3ccccc3)oc2c1, 4.200